Computed bond dissociation enthalpies of FC(F)(F)OC1=NCCO1 (isolated molecules, 298.15 K, ±2 kJ/mol)

| bond | radicals formed | bond dissociation enthalpy (kJ/mol) |
| --- | --- | --- |
| C-F | fluorine atom, [F] + F[C](F)OC1=NCCO1 | 531.4 |
| C-O | F[C](F)F + [O]C1=NCCO1 | 332.4 |
| C-O | [O]C(F)(F)F + [C]1=NCCO1 | 479.3 |
| C-H | FC(F)(F)OC1=N[CH]CO1 + hydrogen atom, [H] | 378.3 |
| C-H | FC(F)(F)OC1=NC[CH]O1 + hydrogen atom, [H] | 404.3 |